Computed deprotonation enthalpies of O=C1NCC1C(F)(F)F (gas phase, 298.15 K, machine-learned potential, ±0.5 kcal/mol)

ion formed: atom | deprotonation enthalpy (kcal/mol)
O=C1[N-]CC1C(F)(F)F: N | 347.4
O=C1NC[C-]1C(F)(F)F: C | 356.8